**Electron affinities of radicals (computed, isolated molecules, 298.15 K, machine-learned potential, ±0.02 eV)**

| radical | anion | electron affinity (eV) |
| --- | --- | --- |
| C=C(C=O)C(=N[O])c1nc[nH]n1 | C=C(C=O)C(=N[O-])c1nc[nH]n1 | 2.170 |
| C=C(C=O)C(=NO)C1=N[N]C=N1 | C=C(C=O)C(=NO)c1nc[n-]n1 | 4.179 |